Distorted molecules, calculated positions (Å), relaxed positions (Å), forces (eV/Å, ±0.009) and work on the way back, half of force times distance (eV). Atoms in the order of the SMILES, hydrogens last

O=C(O)CCC(=O)/C=C(\O)CO

O1: at (-1.102, 1.981, 1.870); relaxed (-1.120, 2.000, 1.819); force (-2.209, -1.962, -0.739); work (0.020)
C2: at (-2.030, 1.170, 1.962); relaxed (-1.988, 1.190, 2.013); force (1.313, 1.621, 3.778); work (0.140)
O3: at (-2.618, 1.052, 3.289); relaxed (-2.587, 1.035, 3.209); force (-1.256, -3.281, -4.935); work (0.206)
C4: at (-2.603, 0.234, 0.897); relaxed (-2.560, 0.263, 0.976); force (3.825, 1.058, 2.323); work (0.189)
C5: at (-1.658, 0.279, -0.211); relaxed (-1.687, 0.220, -0.259); force (0.587, 0.043, -3.592); work (0.076)
C6: at (-0.328, -0.430, 0.144); relaxed (-0.343, -0.413, 0.013); force (-1.643, 14.528, -26.012); work (1.840)
O7: at (-0.231, -0.986, 0.991); relaxed (-0.158, -1.038, 1.066); force (2.914, -15.582, 24.776); work (1.441)
C8: at (0.828, -0.440, -1.062); relaxed (0.685, -0.281, -0.991); force (-10.479, 5.140, -0.430); work (1.143)
C9: at (1.983, -0.797, -0.812); relaxed (1.909, -0.833, -0.793); force (1.448, -1.756, 0.601); work (-0.016)
O10: at (2.208, -1.450, 0.259); relaxed (2.231, -1.520, 0.294); force (7.085, -1.949, 0.399); work (0.157)
C11: at (3.014, -0.772, -1.738); relaxed (3.049, -0.735, -1.762); force (4.032, 2.472, 0.270); work (0.113)
O12: at (2.815, 0.002, -2.820); relaxed (2.791, 0.098, -2.866); force (-0.858, 3.650, -2.603); work (0.245)
H13: at (-2.290, 1.728, 3.789); relaxed (-2.173, 1.675, 3.802); force (1.670, 2.836, 1.846); work (0.035)
H14: at (-2.624, -0.766, 1.227); relaxed (-2.671, -0.723, 1.423); force (-0.669, -0.935, 0.897); work (0.084)
H15: at (-3.466, 0.643, 0.615); relaxed (-3.560, 0.625, 0.733); force (-3.821, 1.076, -0.895); work (0.117)
H16: at (-1.505, 1.264, -0.687); relaxed (-1.523, 1.221, -0.657); force (0.092, -0.239, 0.658); work (0.014)
H17: at (-2.151, -0.284, -1.050); relaxed (-2.169, -0.362, -1.049); force (0.790, 0.074, 0.503); work (-0.010)
H18: at (0.461, 0.221, -1.868); relaxed (0.489, 0.252, -1.908); force (0.831, -0.837, 0.115); work (-0.004)
H19: at (1.526, -1.533, 0.807); relaxed (1.419, -1.526, 0.861); force (-4.493, -0.377, 3.286); work (0.328)
H20: at (3.936, -0.460, -1.230); relaxed (3.936, -0.423, -1.205); force (0.184, -0.346, 0.201); work (-0.004)
H21: at (3.193, -1.622, -2.240); relaxed (3.249, -1.731, -2.155); force (0.654, -3.980, -0.532); work (0.213)
H22: at (2.782, 0.967, -2.634); relaxed (2.782, 1.008, -2.563); force (0.004, -1.254, 0.086); work (-0.023)

Sum of the work: 6.303 eV. Energy above the relaxed shape: 5.570 eV

CC(=O)C[C@H]1[C@@H]2[C@@H](C)[C@H]12

C1: at (0.105, -1.463, -2.718); relaxed (0.092, -1.433, -2.739); force (0.128, 2.174, -0.758); work (0.040)
C2: at (-1.077, -0.697, -2.144); relaxed (-1.088, -0.695, -2.160); force (0.103, -0.124, -0.355); work (0.002)
O3: at (-2.207, -1.095, -2.250); relaxed (-2.217, -1.124, -2.256); force (-0.711, -0.599, -0.167); work (0.013)
C4: at (-0.830, 0.604, -1.460); relaxed (-0.801, 0.609, -1.443); force (2.265, 0.621, 0.370); work (0.038)
C5: at (0.267, 0.448, -0.382); relaxed (0.266, 0.461, -0.383); force (-0.932, 0.773, 0.249); work (0.005)
C6: at (0.136, 1.268, 0.912); relaxed (0.121, 1.237, 0.881); force (-0.667, -0.244, -1.242); work (0.028)
C7: at (0.897, 0.365, 1.785); relaxed (0.911, 0.357, 1.793); force (0.286, 0.023, 1.254); work (0.007)
C8: at (0.649, 0.408, 3.280); relaxed (0.620, 0.399, 3.268); force (-0.949, -0.847, -0.297); work (0.019)
C9: at (-0.116, -0.238, 0.879); relaxed (-0.103, -0.249, 0.879); force (0.041, 0.177, 0.167); work (-0.001)
H10: at (0.699, -0.740, -3.363); relaxed (0.702, -0.764, -3.346); force (-0.485, -0.884, 0.835); work (0.017)
H11: at (0.719, -1.808, -1.917); relaxed (0.722, -1.800, -1.928); force (0.572, -0.293, 0.462); work (-0.003)
H12: at (-0.235, -2.258, -3.334); relaxed (-0.258, -2.270, -3.336); force (-0.316, -0.695, -0.328); work (0.008)
H13: at (-1.721, 0.973, -0.992); relaxed (-1.735, 0.953, -1.002); force (-0.537, 0.132, -0.066); work (0.003)
H14: at (-0.423, 1.329, -2.203); relaxed (-0.480, 1.343, -2.187); force (-0.526, -0.348, 0.386); work (0.016)
H15: at (1.273, 0.321, -0.768); relaxed (1.276, 0.309, -0.760); force (0.104, -0.133, 0.047); work (0.001)
H16: at (-0.621, 2.008, 1.164); relaxed (-0.596, 2.000, 1.125); force (0.337, -0.268, -0.113); work (0.007)
H17: at (1.921, 0.202, 1.522); relaxed (1.957, 0.198, 1.534); force (0.653, -0.114, -0.198); work (0.011)
H18: at (0.916, -0.534, 3.766); relaxed (0.896, -0.539, 3.748); force (0.035, 0.066, -0.183); work (0.001)
H19: at (-0.422, 0.553, 3.449); relaxed (-0.442, 0.570, 3.443); force (0.034, -0.023, 0.046); work (-0.001)
H20: at (1.150, 1.189, 3.810); relaxed (1.176, 1.201, 3.752); force (0.527, 0.604, -0.001); work (0.011)
H21: at (-1.042, -0.719, 1.149); relaxed (-1.017, -0.765, 1.119); force (0.037, 0.001, -0.108); work (0.002)

Sum of the work: 0.224 eV. Energy above the relaxed shape: 0.226 eV